Calculated torsional energies (gas phase, the rest relaxed at each angle, atoms numbered as in the SMILES, hydrogens last, from a machine-learned potential, ±0.4 kJ/mol):

Nc1ccc(N2C[C@@H]2F)cc1

| C4-C5-N6-C7 angle (degrees) | torsional energy (kJ/mol) |
| --- | --- |
| 0 | 8.7 |
| 30 | 10.9 |
| 60 | 15.0 |
| 90 | 12.2 |
| 120 | 2.0 |
| 150 | 1.1 |
| 180 | 8.2 |
| 210 | 10.6 |
| 240 | 14.6 |
| 270 | 10.8 |
| 300 | 1.0 |
| 330 | 1.9 |

CC(=O)c1cccs1

| C1-C2-C4-C5 angle (degrees) | torsional energy (kJ/mol) |
| --- | --- |
| 0 | 0.0 |
| 30 | 5.8 |
| 60 | 20.4 |
| 90 | 33.0 |
| 120 | 21.3 |
| 150 | 7.7 |
| 180 | 3.1 |
| 210 | 7.7 |
| 240 | 21.3 |
| 270 | 33.0 |
| 300 | 20.4 |
| 330 | 5.8 |

Cc1ccc([C@@H]2CCO2)cc1

| C4-C5-C6-C7 angle (degrees) | torsional energy (kJ/mol) |
| --- | --- |
| 0 | 8.2 |
| 30 | 5.1 |
| 60 | 0.5 |
| 90 | 0.4 |
| 120 | 2.4 |
| 150 | 5.2 |
| 180 | 8.2 |
| 210 | 4.7 |
| 240 | 0.6 |
| 270 | 0.2 |
| 300 | 2.5 |
| 330 | 5.4 |

C/N=C(/C)C=O

| N2-C3-C5-O6 angle (degrees) | torsional energy (kJ/mol) |
| --- | --- |
| 0 | 5.1 |
| 30 | 4.9 |
| 60 | 7.5 |
| 90 | 10.1 |
| 120 | 6.7 |
| 150 | 2.6 |
| 180 | 0.0 |
| 210 | 2.6 |
| 240 | 6.7 |
| 270 | 10.1 |
| 300 | 7.5 |
| 330 | 4.9 |

O=[N+]([O-])c1c[nH]c2ccccc12

| O1-N2-C4-C5 angle (degrees) | torsional energy (kJ/mol) |
| --- | --- |
| 0 | 0.0 |
| 30 | 6.8 |
| 60 | 24.0 |
| 90 | 36.3 |
| 120 | 24.0 |
| 150 | 6.7 |
| 180 | 0.0 |
| 210 | 6.7 |
| 240 | 24.0 |
| 270 | 36.3 |
| 300 | 24.0 |
| 330 | 6.8 |

C/C=C(/C)CC

| C2-C3-C5-C6 angle (degrees) | torsional energy (kJ/mol) |
| --- | --- |
| 0 | 16.4 |
| 30 | 16.3 |
| 60 | 5.9 |
| 90 | 0.0 |
| 120 | 1.2 |
| 150 | 5.3 |
| 180 | 9.7 |
| 210 | 5.3 |
| 240 | 1.2 |
| 270 | 0.0 |
| 300 | 5.9 |
| 330 | 16.3 |